**Geometry of CC[C@@H]1CCC[C@@H](C(=O)C[C@@H](N)c2nc(Cl)nn2C#C/C=N\O)O1, C15H20ClN5O3, computed (gas phase, Å, at the energy minimum)**

44
C15H20ClN5O3
C -4.03 1.07 4.17
C -3.02 0.41 3.24
C -2.33 1.42 2.32
C -3.25 2.05 1.27
C -3.62 1.05 0.18
C -2.35 0.45 -0.41
C -1.49 -0.13 0.71
C -0.19 -0.64 0.11
O -0.20 -1.67 -0.54
C 1.06 0.18 0.33
C 2.21 -0.25 -0.57
N 2.64 -1.60 -0.26
C 1.82 0.01 -2.01
N 0.76 0.67 -2.42
C 0.89 0.65 -3.78
Cl -0.26 1.37 -4.80
N 1.94 0.03 -4.26
N 2.55 -0.38 -3.10
C 3.73 -1.02 -3.13
C 4.79 -1.59 -3.10
C 6.03 -2.28 -3.04
N 6.53 -2.78 -1.97
O 5.70 -2.55 -0.88
O -1.18 0.84 1.69
H -4.87 1.49 3.63
H -4.43 0.34 4.88
H -3.57 1.87 4.74
H -2.24 -0.08 3.82
H -3.52 -0.37 2.66
H -1.91 2.21 2.95
H -2.71 2.89 0.82
H -4.13 2.46 1.76
H -4.21 1.54 -0.59
H -4.25 0.25 0.60
H -2.58 -0.35 -1.13
H -1.78 1.21 -0.94
H -1.99 -0.99 1.15
H 1.36 0.06 1.37
H 0.80 1.23 0.19
H 3.06 0.41 -0.36
H 1.93 -2.26 -0.55
H 3.52 -1.83 -0.69
H 6.62 -2.42 -3.93
H 6.17 -2.97 -0.15

Rotational constants (GHz): 0.341, 0.108, 0.086